Computed forces (±0.2 kcal/mol/Å), one bond to hydrogen stretched or pressed. Atoms in the order of the SMILES, hydrogens last

molecule                         bond    relaxed length (Å)  length (Å)  force on H, away from its neighbour (kcal/mol/Å)  energy above the relaxed shape (kcal/mol)
O=C1NC(=O)[C@H](Br)[C@@H]1CCl    C6–H12  1.082               1.298       -94.6                                             12.5
CC(C)(C)C/C=C\Cl                 C6–H20  1.084               0.954       152.0                                             8.7
COCC(=C=O)C[SiH3]                C1–H9   1.087               0.956       149.3                                             8.5
CC(=O)O/C=C/C=C\C=C/c1ccc(F)cc1  C1–H19  1.083               1.408       -109.2                                            23.8
COc1ccc([C@@H](N)CP(C)C)cc1      C9–H23  1.096               1.424       -98.2                                             22.0
CC(=O)O[C@@H](C)OO               C6–H13  1.086               0.955       151.3                                             8.7
CC(=O)C[C@@H](O)/C=C\S           C1–H12  1.086               0.955       150.7                                             8.6
CC#CN[C@@H](OC(F)(F)F)C(=O)O     C1–H15  1.088               1.197       -60.8                                             3.6